Computed reaction enthalpies from bond strengths (gas phase, 298.15 K, bond dissociation enthalpies in kJ/mol, machine-learned potential, ±1.7 kJ/mol)

BCC#N + C (methane) -> CC#N (acetonitrile) + BC: ΔH 3.4 kJ/mol
  broken: C-C in BCC#N 472.9, C-H in C (methane) 438.0
  formed: C-C in CC#N (acetonitrile) 511.7, C-H in BC 395.8